Enthalpies of isomers, calculated (isolated molecules, 298.15 K)

C10H17NO3S (±0.2 kcal/mol):

isomer	ΔH relative to the lowest isomer listed (kcal/mol)
CO[C@@]1(C(C)=O)NS[C@@H]2CC[C@@]21CCO	0.0
CO[C@@]1(C(C)=O)NS[C@H]2CC[C@]21CCO	4.3

C9H9NO4 (±0.2 kcal/mol):

isomer	ΔH relative to the lowest isomer listed (kcal/mol)
O=C(O)/C(COc1ccccc1)=N/O	0.0
O=C(O)/C(COc1ccccc1)=N\O	2.7

C12H14N2O2 (±0.3 kcal/mol):

isomer	ΔH relative to the lowest isomer listed (kcal/mol)
C=CCN(C)/C=C\c1ccc([N+](=O)[O-])cc1	4.7
C=CCN(C)/C=C/c1ccc([N+](=O)[O-])cc1	0.0

C12H26N2OSi (±0.3 kcal/mol):

isomer	ΔH relative to the lowest isomer listed (kcal/mol)
C[Si](C)(C)[C@@H]1CCC[C@@H](N)C[C@H](C(N)=O)C1	1.9
C[Si](C)(C)[C@@H]1CCC[C@H](N)C[C@H](C(N)=O)C1	3.3
C[Si](C)(C)[C@@H]1CCC[C@H](N)C[C@@H](C(N)=O)C1	0.0
C[Si](C)(C)[C@@H]1CCC[C@@H](N)C[C@@H](C(N)=O)C1	3.6

C10H11ClN2O (±0.2 kcal/mol):

isomer	ΔH relative to the lowest isomer listed (kcal/mol)
Nc1ccc([C@@H]2NC(=O)[C@@H]2CCl)cc1	0.3
Nc1ccc([C@@H]2NC(=O)[C@H]2CCl)cc1	0.0

C9H15O4PS (±0.2 kcal/mol):

isomer	ΔH relative to the lowest isomer listed (kcal/mol)
CP(C)[C@@H]1CC[C@H]2O[C@@H](S)O[C@@]21C(=O)O	18.9
CP(C)[C@@H]1CC[C@H]2O[C@@H](S)O[C@]21C(=O)O	4.3
CP(C)[C@@H]1CC[C@@H]2O[C@@H](S)O[C@@]21C(=O)O	0.0
CP(C)[C@@H]1CC[C@@H]2O[C@H](S)O[C@]21C(=O)O	20.7

C14H13ClFN (±0.7 kcal/mol):

isomer	ΔH relative to the lowest isomer listed (kcal/mol)
Fc1ccc(CC[C@@H](Cl)c2ccncc2)cc1	7.1
Nc1ccc(C[C@@H](F)c2ccc(Cl)cc2)cc1	0.0
N[C@@H](Cc1ccc(Cl)cc1)c1ccc(F)cc1	4.6

C12H12O2 (±0.2 kcal/mol):

isomer	ΔH relative to the lowest isomer listed (kcal/mol)
C=CC/C=C/c1cccc(C(=O)O)c1	0.0
C=CC/C=C\c1cccc(C(=O)O)c1	1.2